## Conformers, computed (isolated molecules, atoms numbered as in the SMILES, hydrogens last, from a machine-learned potential, ±0.1 kcal/mol)

### CCO[C@](CO)(NC(C)=O)[C@H]1[C@@H](S)[C@@H](C=O)CN(C)[C@H]1C

| conformer | shape | relative energy (kcal/mol) |
| --- | --- | --- |
| 1 | C1-C2-O3-C4 173°; C2-O3-C4-C5 43°; O3-C4-C5-O6 -80°; C4-C5-O6-H29 -83°; O3-C4-N7-C8 162°; C4 on C11 equatorial; S13 on C12 axial; C15 on C14 equatorial; C19 on N18 equatorial; C21 on C20 axial; hydrogen bond O6-H···O10 2.04 Å | 0.00 |
| 2 | C1-C2-O3-C4 177°; C2-O3-C4-C5 121°; O3-C4-C5-O6 60°; C4-C5-O6-H29 -63°; O3-C4-N7-C8 73°; C4 on C11 equatorial; S13 on C12 axial; C15 on C14 equatorial; C19 on N18 equatorial; C21 on C20 axial | 2.07 |
| 3 | C1-C2-O3-C4 79°; C2-O3-C4-C5 38°; O3-C4-C5-O6 -79°; C4-C5-O6-H29 -84°; O3-C4-N7-C8 161°; C4 on C11 equatorial; S13 on C12 axial; C15 on C14 equatorial; C19 on N18 equatorial; C21 on C20 axial; hydrogen bond O6-H···O10 2.03 Å | 3.79 |
| 4 | C1-C2-O3-C4 163°; C2-O3-C4-C5 56°; O3-C4-C5-O6 64°; C4-C5-O6-H29 -168°; O3-C4-N7-C8 100° | 4.14 |
| 5 | C1-C2-O3-C4 172°; C2-O3-C4-C5 169°; O3-C4-C5-O6 -143°; C4-C5-O6-H29 168°; O3-C4-N7-C8 -85°; C4 on C11 equatorial; S13 on C12 axial; C15 on C14 equatorial; C19 on N18 axial; C21 on C20 axial; hydrogen bond N7-H···O6 1.99 Å | 7.70 |

### CCO[C@](CO)(NC(C)=O)[C@@H]1[C@H](S)[C@@H](C=O)CN(C)[C@H]1C

| conformer | shape | relative energy (kcal/mol) |
| --- | --- | --- |
| 1 | C1-C2-O3-C4 98°; C2-O3-C4-C5 -38°; O3-C4-C5-O6 171°; C4-C5-O6-H29 50°; O3-C4-N7-C8 179°; C4 on C11 axial; S13 on C12 equatorial; C15 on C14 equatorial; C19 on N18 equatorial; C21 on C20 axial; hydrogen bond O6-H···O10 1.75 Å | 0.00 |
| 2 | C1-C2-O3-C4 -178°; C2-O3-C4-C5 -48°; O3-C4-C5-O6 -37°; C4-C5-O6-H29 -56°; O3-C4-N7-C8 77°; hydrogen bond O6-H···O10 1.77 Å | 0.16 |
| 3 | C1-C2-O3-C4 -173°; C2-O3-C4-C5 72°; O3-C4-C5-O6 38°; C4-C5-O6-H29 -30°; O3-C4-N7-C8 -62°; C4 on C11 axial; S13 on C12 equatorial; C15 on C14 equatorial; C19 on N18 equatorial; C21 on C20 axial; hydrogen bond O6-H···O3 2.04 Å | 3.14 |
| 4 | C1-C2-O3-C4 168°; C2-O3-C4-C5 43°; O3-C4-C5-O6 162°; C4-C5-O6-H29 54°; O3-C4-N7-C8 160°; C4 on C11 axial; S13 on C12 equatorial; C15 on C14 equatorial; C19 on N18 equatorial; C21 on C20 axial; hydrogen bond O6-H···O10 1.85 Å | 3.53 |
| 5 | C1-C2-O3-C4 178°; C2-O3-C4-C5 132°; O3-C4-C5-O6 -48°; C4-C5-O6-H29 48°; O3-C4-N7-C8 128°; C4 on C11 axial; S13 on C12 equatorial; C15 on C14 equatorial; C19 on N18 equatorial; C21 on C20 axial; hydrogen bond O6-H···O3 2.06 Å; hydrogen bond N7-H···N18 2.11 Å | 4.32 |